Bonds broken and formed, computed (gas phase, 298.15 K, bond dissociation enthalpies in kJ/mol, machine-learned potential, ±2 kJ/mol)

Cc1nc(Cc2ccccc2)co1 + ammonia (N) → Cc1nc(CN)co1 + benzene (c1ccccc1); broken C-C in Cc1nc(Cc2ccccc2)co1 384.2, N-H in ammonia (N) 448.6; formed C-N in Cc1nc(CN)co1 311.7, C-H in benzene (c1ccccc1) 471.0; ΔH 832.8 - 782.7 = 50.1 kJ/mol